# Conformers, calculated (isolated molecules, atoms numbered as in the SMILES, hydrogens last, from a machine-learned potential, ±0.1 kcal/mol)

## CO[C@H]1CCN[C@H](Cc2nn[nH]n2)[C@H]1N

| conformer | shape | ΔE (kcal/mol) |
| --- | --- | --- |
| 1 | C1-O2-C3-C4 79°; N6-C7-C8-C9 72°; C7-C8-C9-N10 117°; C7-C14-N15-H30 80°; O2 on C3 axial; C8 on C7 equatorial; N15 on C14 equatorial; hydrogen bond N6-H···N13 2.28 Å | 0.00 |
| 2 | C1-O2-C3-C4 84°; N6-C7-C8-C9 -75°; C7-C8-C9-N10 -100°; C7-C14-N15-H30 -64°; O2 on C3 axial; C8 on C7 equatorial; N15 on C14 equatorial | 0.07 |
| 3 | C1-O2-C3-C4 77°; N6-C7-C8-C9 -50°; C7-C8-C9-N10 -73°; C7-C14-N15-H30 89°; O2 on C3 axial; C8 on C7 equatorial; N15 on C14 equatorial | 0.23 |
| 4 | C1-O2-C3-C4 81°; N6-C7-C8-C9 -60°; C7-C8-C9-N10 102°; C7-C14-N15-H30 -65°; O2 on C3 axial; C8 on C7 equatorial; N15 on C14 equatorial | 0.48 |
| 5 | C1-O2-C3-C4 84°; N6-C7-C8-C9 161°; C7-C8-C9-N10 112°; C7-C14-N15-H30 -62°; O2 on C3 axial; C8 on C7 equatorial; N15 on C14 equatorial | 1.11 |

## CO[C@H]1CCN[C@H](Cc2nn[nH]n2)[C@@H]1N

| conformer | shape | ΔE (kcal/mol) |
| --- | --- | --- |
| 1 | C1-O2-C3-C4 69°; N6-C7-C8-C9 -176°; C7-C8-C9-N10 91°; C7-C14-N15-H30 80°; O2 on C3 axial; C8 on C7 equatorial; N15 on C14 axial | 0.00 |
| 2 | C1-O2-C3-C4 174°; N6-C7-C8-C9 180°; C7-C8-C9-N10 -28°; C7-C14-N15-H30 -175°; O2 on C3 axial; C8 on C7 equatorial; N15 on C14 axial | 0.74 |
| 3 | C1-O2-C3-C4 75°; N6-C7-C8-C9 61°; C7-C8-C9-N10 58°; C7-C14-N15-H30 -175°; O2 on C3 equatorial; C8 on C7 axial; N15 on C14 equatorial | 1.08 |
| 4 | C1-O2-C3-C4 164°; N6-C7-C8-C9 -176°; C7-C8-C9-N10 -73°; C7-C14-N15-H30 70°; O2 on C3 axial; C8 on C7 equatorial; N15 on C14 axial | 1.61 |
| 5 | C1-O2-C3-C4 79°; N6-C7-C8-C9 160°; C7-C8-C9-N10 -36°; C7-C14-N15-H30 62°; O2 on C3 equatorial; C8 on C7 axial; N15 on C14 equatorial | 2.37 |

## CO[C@H]1CCN[C@@H](Cc2nn[nH]n2)[C@H]1N

| conformer | shape | ΔE (kcal/mol) |
| --- | --- | --- |
| 1 | C1-O2-C3-C4 72°; N6-C7-C8-C9 -74°; C7-C8-C9-N10 52°; C7-C14-N15-H30 52°; O2 on C3 equatorial; C8 on C7 equatorial; N15 on C14 axial; hydrogen bond N6-H···N10 2.24 Å | 0.00 |
| 2 | C1-O2-C3-C4 72°; N6-C7-C8-C9 64°; C7-C8-C9-N10 -45°; C7-C14-N15-H30 54°; O2 on C3 equatorial; C8 on C7 equatorial; N15 on C14 axial; hydrogen bond N6-H···N10 2.21 Å | 3.00 |
| 3 | C1-O2-C3-C4 -179°; N6-C7-C8-C9 176°; C7-C8-C9-N10 -96°; C7-C14-N15-H30 -65°; O2 on C3 equatorial; C8 on C7 equatorial; N15 on C14 axial | 3.90 |
| 4 | C1-O2-C3-C4 -22°; N6-C7-C8-C9 -72°; C7-C8-C9-N10 57°; C7-C14-N15-H30 59°; O2 on C3 equatorial; C8 on C7 equatorial; N15 on C14 axial; hydrogen bond N6-H···N10 2.24 Å | 4.37 |
| 5 | C1-O2-C3-C4 79°; N6-C7-C8-C9 -56°; C7-C8-C9-N10 -61°; C7-C14-N15-H30 84°; O2 on C3 axial; C8 on C7 axial; N15 on C14 equatorial | 4.56 |

## CO[C@H]1CCN[C@@H](Cc2nn[nH]n2)[C@@H]1N

| conformer | shape | ΔE (kcal/mol) |
| --- | --- | --- |
| 1 | C1-O2-C3-C4 76°; N6-C7-C8-C9 64°; C7-C8-C9-N10 82°; C7-C14-N15-H30 83°; O2 on C3 equatorial; C8 on C7 equatorial; N15 on C14 equatorial | 0.00 |
| 2 | C1-O2-C3-C4 74°; N6-C7-C8-C9 60°; C7-C8-C9-N10 -99°; C7-C14-N15-H30 -163°; O2 on C3 equatorial; C8 on C7 equatorial; N15 on C14 equatorial | 0.46 |
| 3 | C1-O2-C3-C4 73°; N6-C7-C8-C9 -67°; C7-C8-C9-N10 -63°; C7-C14-N15-H30 -178°; O2 on C3 equatorial; C8 on C7 equatorial; N15 on C14 equatorial | 0.60 |
| 4 | C1-O2-C3-C4 75°; N6-C7-C8-C9 -69°; C7-C8-C9-N10 -114°; C7-C14-N15-H30 -166°; O2 on C3 equatorial; C8 on C7 equatorial; N15 on C14 equatorial; hydrogen bond N6-H···N13 2.28 Å | 0.84 |
| 5 | C1-O2-C3-C4 74°; N6-C7-C8-C9 -164°; C7-C8-C9-N10 -108°; C7-C14-N15-H30 -167°; O2 on C3 equatorial; C8 on C7 equatorial; N15 on C14 equatorial | 1.27 |

## C#C/C=C\CO[C@H](C=C)c1ccc([N+](=O)[O-])cc1

| conformer | shape | ΔE (kcal/mol) |
| --- | --- | --- |
| 1 | C3-C4-C5-O6 -125°; C4-C5-O6-C7 70°; C5-O6-C7-C8 -170°; O6-C7-C8-C9 -1°; O6-C7-C10-C11 -128° | 0.00 |
| 2 | C3-C4-C5-O6 -121°; C4-C5-O6-C7 73°; C5-O6-C7-C8 -167°; O6-C7-C8-C9 0°; O6-C7-C10-C11 49° | 0.02 |
| 3 | C3-C4-C5-O6 127°; C4-C5-O6-C7 -180°; C5-O6-C7-C8 -170°; O6-C7-C8-C9 -1°; O6-C7-C10-C11 -139° | 1.04 |
| 4 | C3-C4-C5-O6 116°; C4-C5-O6-C7 -73°; C5-O6-C7-C8 -152°; O6-C7-C8-C9 1°; O6-C7-C10-C11 -138° | 1.15 |
| 5 | C3-C4-C5-O6 -138°; C4-C5-O6-C7 179°; C5-O6-C7-C8 -170°; O6-C7-C8-C9 0°; O6-C7-C10-C11 -131° | 1.43 |

## Cc1ccc(C[C@H](C)OC(=O)CB(O)O)cc1

| conformer | shape | ΔE (kcal/mol) |
| --- | --- | --- |
| 1 | C4-C5-C6-C7 -115°; C5-C6-C7-C8 177°; C6-C7-O9-C10 -158°; C7-O9-C10-O11 -1°; O9-C10-C12-B13 -73° | 0.00 |
| 2 | C4-C5-C6-C7 -87°; C5-C6-C7-C8 60°; C6-C7-O9-C10 -82°; C7-O9-C10-O11 6°; O9-C10-C12-B13 -54° | 1.16 |
| 3 | C4-C5-C6-C7 -77°; C5-C6-C7-C8 -65°; C6-C7-O9-C10 -155°; C7-O9-C10-O11 1°; O9-C10-C12-B13 -59° | 1.72 |